## Calculated conformers (isolated molecules, atoms numbered as in the SMILES, hydrogens last, from a machine-learned potential, ±0.1 kcal/mol)

### O[C@H](Cl)Cc1ccccc1

conformer: shape | energy above the lowest (kcal/mol)
1: H11-O1-C2-Cl3 73°; O1-C2-C4-C5 54°; C2-C4-C5-C6 -87° | 0.00
2: H11-O1-C2-Cl3 -58°; O1-C2-C4-C5 -173°; C2-C4-C5-C6 80° | 0.93
3: H11-O1-C2-Cl3 -58°; O1-C2-C4-C5 61°; C2-C4-C5-C6 -79° | 1.65
4: H11-O1-C2-Cl3 170°; O1-C2-C4-C5 -61°; C2-C4-C5-C6 -83° | 3.22
5: H11-O1-C2-Cl3 -167°; O1-C2-C4-C5 -175°; C2-C4-C5-C6 -95° | 5.28

### COc1cccc(C(=O)CC(N)=O)c1

1: C1-O2-C3-C4 -180°; C6-C7-C8-O9 14°; C7-C8-C10-C11 -83°; C8-C10-C11-N12 -63°; C10-C11-N12-H23 173° | 0.00
2: C1-O2-C3-C4 180°; C6-C7-C8-O9 -164°; C7-C8-C10-C11 -91°; C8-C10-C11-N12 -60°; C10-C11-N12-H23 11° | 0.22
3: C1-O2-C3-C4 -179°; C6-C7-C8-O9 -172°; C7-C8-C10-C11 169°; C8-C10-C11-N12 23°; C10-C11-N12-H23 -16°; hydrogen bond N12-H···O9 1.94 Å | 0.53
4: C1-O2-C3-C4 180°; C6-C7-C8-O9 -8°; C7-C8-C10-C11 -169°; C8-C10-C11-N12 -22°; C10-C11-N12-H23 176°; hydrogen bond N12-H···O9 1.93 Å | 1.26

### C=CC[C@H]1C[N@]1CC(C)=O

1: C1-C2-C3-C4 120°; C2-C3-C4-C5 -155°; C5-N6-C7-C8 -159°; N6-C7-C8-C9 -38° | 0.00
2: C1-C2-C3-C4 -119°; C2-C3-C4-C5 -148°; C5-N6-C7-C8 88°; N6-C7-C8-C9 30° | 0.06
3: C1-C2-C3-C4 -119°; C2-C3-C4-C5 -150°; C5-N6-C7-C8 -157°; N6-C7-C8-C9 -54° | 0.36
4: C1-C2-C3-C4 121°; C2-C3-C4-C5 -31°; C5-N6-C7-C8 88°; N6-C7-C8-C9 28° | 0.53
5: C1-C2-C3-C4 -4°; C2-C3-C4-C5 87°; C5-N6-C7-C8 -156°; N6-C7-C8-C9 -30° | 0.64